Calculated vibrations (isolated molecules, harmonic)

C=C(CO/C=C\CN)c1ccccc1, C12H15NO:

Frequencies (harmonic, cm-1): 36, 53, 57, 80, 103, 118, 178, 222, 251, 284, 295, 354, 364, 410, 461, 485, 515, 560, 611, 627, 675, 703, 726, 750, 775, 794, 856, 863, 911, 925, 932, 940, 947, 963, 988, 1005, 1018, 1033, 1050, 1063, 1098, 1107, 1129, 1143, 1175, 1200, 1206, 1266, 1304, 1313, 1345, 1359, 1362, 1385, 1392, 1435, 1454, 1481, 1497, 1502, 1534, 1623, 1650, 1661, 1682, 1715, 3024, 3052, 3095, 3116, 3139, 3149, 3175, 3181, 3188, 3196, 3204, 3212, 3239, 3481, 3566
Zero-point energy: 6.696 eV
Entropy at 298.15 K (vibrations below 60 cm^-1 counted as 60): 486.9 J/(mol K)
Rotational constants (GHz): 0.799, 0.693, 0.466

C#Cc1c[nH]c2cc([N+](=O)[O-])ccc12, C10H6N2O2:

Frequencies (harmonic, cm-1): 50, 73, 99, 155, 214, 238, 293, 325, 383, 413, 428, 480, 506, 531, 568, 587, 600, 619, 631, 674, 732, 747, 771, 798, 836, 845, 848, 901, 952, 981, 1072, 1090, 1122, 1147, 1251, 1260, 1311, 1345, 1381, 1394, 1440, 1490, 1526, 1573, 1584, 1642, 1669, 2172, 3204, 3230, 3240, 3269, 3462, 3687
Zero-point energy: 3.834 eV
Entropy at 298.15 K (vibrations below 60 cm^-1 counted as 60): 434.9 J/(mol K)
Rotational constants (GHz): 1.877, 0.400, 0.330

C=C[C@H](OC/C=C/CO)[Si](C)(C)C, C10H20O2Si:

Frequencies (harmonic, cm-1): 18, 29, 44, 57, 95, 105, 127, 137, 148, 152, 166, 173, 191, 202, 207, 218, 262, 285, 301, 321, 360, 432, 462, 530, 580, 624, 647, 680, 700, 702, 729, 763, 806, 833, 866, 866, 877, 926, 928, 936, 975, 997, 1011, 1025, 1038, 1065, 1105, 1129, 1151, 1190, 1218, 1280, 1284, 1286, 1293, 1314, 1316, 1325, 1356, 1370, 1398, 1422, 1441, 1455, 1461, 1462, 1467, 1471, 1479, 1500, 1512, 1679, 1720, 2967, 3025, 3026, 3027, 3030, 3031, 3089, 3098, 3106, 3108, 3112, 3114, 3118, 3122, 3140, 3142, 3147, 3155, 3246, 3835
Zero-point energy: 7.645 eV
Entropy at 298.15 K (vibrations below 60 cm^-1 counted as 60): 576.2 J/(mol K)
Rotational constants (GHz): 0.888, 0.372, 0.323

C=C[C@H](OC/C=C\CO)[Si](C)(C)C, C10H20O2Si:

Frequencies (harmonic, cm-1): 26, 38, 66, 71, 87, 117, 129, 142, 152, 164, 184, 189, 197, 212, 217, 253, 267, 294, 340, 356, 438, 498, 502, 599, 619, 650, 680, 692, 701, 705, 735, 755, 771, 807, 864, 867, 876, 894, 929, 936, 964, 984, 997, 1008, 1031, 1073, 1082, 1120, 1143, 1224, 1235, 1265, 1286, 1290, 1296, 1298, 1315, 1328, 1372, 1389, 1426, 1454, 1456, 1458, 1462, 1469, 1470, 1475, 1490, 1501, 1525, 1677, 1688, 2981, 3001, 3028, 3028, 3029, 3050, 3103, 3108, 3110, 3111, 3114, 3116, 3116, 3119, 3137, 3146, 3156, 3178, 3234, 3695
Zero-point energy: 7.676 eV
Entropy at 298.15 K (vibrations below 60 cm^-1 counted as 60): 561.6 J/(mol K)
Rotational constants (GHz): 0.914, 0.486, 0.382

C[C@H]1N(C(N)=O)c2nsnc2[C@]1(OC(F)(F)F)N(C)C, C9H12F3N5O2S:

Frequencies (harmonic, cm-1): 31, 61, 63, 77, 92, 100, 131, 146, 178, 188, 209, 224, 229, 246, 258, 271, 312, 329, 340, 354, 384, 416, 424, 446, 455, 483, 498, 531, 538, 581, 605, 617, 638, 676, 694, 727, 770, 774, 777, 805, 821, 850, 911, 964, 978, 994, 1062, 1077, 1092, 1122, 1130, 1150, 1163, 1188, 1194, 1208, 1231, 1254, 1279, 1295, 1318, 1365, 1396, 1400, 1419, 1439, 1451, 1482, 1492, 1499, 1510, 1514, 1521, 1527, 1533, 1617, 1641, 1778, 3010, 3012, 3069, 3094, 3108, 3108, 3147, 3152, 3165, 3165, 3558, 3724
Zero-point energy: 6.376 eV
Entropy at 298.15 K (vibrations below 60 cm^-1 counted as 60): 582.7 J/(mol K)
Rotational constants (GHz): 0.403, 0.306, 0.257